Proton affinities, computed (isolated molecules, 298.15 K, machine-learned potential, ±0.5 kcal/mol)

c1cc2c(cn1)CCCCCN2:

ion formed: atom | proton affinity (kcal/mol)
c1cc2c(c[nH+]1)CCCCCN2: N | 244.1
c1cc2c(cn1)CCCCC[NH2+]2: N | 220.9

c1cc2c(cn1)CCCCCS2:

c1cc2c(c[nH+]1)CCCCCS2: N | 227.8
c1cc2c(cn1)CCCCC[SH+]2: S | 199.9

c1cc2c(cn1)CCN2:

c1cc2c(c[nH+]1)CCN2: N | 239.1
c1cc2c(cn1)CC[NH2+]2: N | 210.6

c1cc2c(cn1)CCO2:

c1cc2c(c[nH+]1)CCO2: N | 231.4
c1cc2c(cn1)CC[OH+]2: O | 180.3